## Vibrations (calculated, isolated molecules, harmonic)

### CS[C@]1(C)CC[C@@](OC(F)(F)F)(P(C)C)C1, C10H18F3OPS

Harmonic vibrations (cm^-1): 16, 52, 64, 72, 76, 103, 135, 160, 177, 181, 196, 204, 216, 230, 255, 271, 272, 313, 338, 344, 362, 372, 381, 426, 478, 518, 561, 592, 629, 655, 685, 700, 727, 730, 746, 808, 834, 838, 875, 877, 905, 940, 952, 967, 973, 975, 985, 1011, 1066, 1075, 1094, 1122, 1178, 1184, 1198, 1238, 1255, 1261, 1280, 1305, 1310, 1317, 1331, 1354, 1364, 1373, 1410, 1465, 1471, 1474, 1478, 1484, 1487, 1489, 1494, 1499, 1505, 1508, 3026, 3038, 3040, 3045, 3054, 3057, 3079, 3101, 3104, 3120, 3124, 3126, 3126, 3131, 3132, 3137, 3137, 3144
Zero-point energy: 717.6 kJ/mol
Entropy at 298.15 K (vibrations below 60 cm^-1 counted as 60): 580.1 J/(mol K)
Rotational constants (GHz): 0.536, 0.359, 0.266

### Cc1c(N)cc(N(C)CP(C)C)cc1CCOP(C)C, C15H28N2OP2

Harmonic vibrations (cm^-1): 16, 23, 36, 40, 43, 61, 90, 98, 115, 134, 165, 182, 187, 194, 198, 206, 226, 230, 237, 247, 260, 262, 281, 284, 288, 304, 310, 340, 356, 366, 379, 385, 409, 428, 498, 545, 558, 585, 612, 641, 661, 681, 692, 713, 721, 731, 734, 738, 753, 810, 827, 834, 840, 847, 862, 889, 900, 901, 919, 934, 952, 966, 970, 985, 1028, 1051, 1055, 1100, 1114, 1130, 1144, 1154, 1183, 1228, 1245, 1255, 1278, 1290, 1298, 1308, 1313, 1315, 1322, 1330, 1343, 1374, 1406, 1416, 1422, 1452, 1456, 1462, 1466, 1466, 1468, 1475, 1477, 1480, 1481, 1481, 1483, 1504, 1508, 1510, 1516, 1518, 1546, 1627, 1660, 1666, 2954, 2961, 3014, 3018, 3019, 3022, 3026, 3028, 3039, 3067, 3074, 3087, 3093, 3095, 3107, 3108, 3109, 3117, 3126, 3128, 3129, 3131, 3132, 3146, 3193, 3196, 3570, 3674
Zero-point energy: 1081.7 kJ/mol
Entropy at 298.15 K (vibrations below 60 cm^-1 counted as 60): 693.1 J/(mol K)
Rotational constants (GHz): 0.334, 0.192, 0.152